**Computed conformers (isolated molecules, atoms numbered as in the SMILES, hydrogens last, from a machine-learned potential, ±0.004 eV)**

O=C(O)c1ccc2ncncc2c1:

conformer	shape	relative energy (eV)
1	O1-C2-O3-H14 0°; O1-C2-C4-C5 1°	0.000
2	O1-C2-O3-H14 0°; O1-C2-C4-C5 -180°	0.009
3	O1-C2-O3-H14 171°; O1-C2-C4-C5 -22°	0.289
4	O1-C2-O3-H14 -173°; O1-C2-C4-C5 -160°	0.296

O=C(O)c1ccc2nn[nH]c2c1:

conformer	shape	relative energy (eV)
1	O1-C2-O3-H13 0°; O1-C2-C4-C5 180°	0.000
2	O1-C2-O3-H13 0°; O1-C2-C4-C5 0°	0.003
3	O1-C2-O3-H13 -172°; O1-C2-C4-C5 -159°	0.268
4	O1-C2-O3-H13 170°; O1-C2-C4-C5 -27°	0.305

O=C(O)c1cccc(C(=O)[C@H]2CCc3ccccc32)c1:

conformer	shape	relative energy (eV)
1	O1-C2-O3-H21 0°; O1-C2-C4-C5 -177°; C7-C8-C9-O10 -14°; C8-C9-C11-C12 169°	0.000
2	O1-C2-O3-H21 0°; O1-C2-C4-C5 1°; C7-C8-C9-O10 2°; C8-C9-C11-C12 160°	0.031
3	O1-C2-O3-H21 0°; O1-C2-C4-C5 -178°; C7-C8-C9-O10 3°; C8-C9-C11-C12 158°	0.032
4	O1-C2-O3-H21 0°; O1-C2-C4-C5 1°; C7-C8-C9-O10 166°; C8-C9-C11-C12 167°	0.032
5	O1-C2-O3-H21 0°; O1-C2-C4-C5 -1°; C7-C8-C9-O10 162°; C8-C9-C11-C12 169°	0.033

O=C(O)c1cccc(C(F)(F)F)c1Cl:

conformer	shape	relative energy (eV)
1	O1-C2-O3-H15 1°; O1-C2-C4-C5 -144°; C7-C8-C9-F10 2°	0.000
2	O1-C2-O3-H15 -2°; O1-C2-C4-C5 -37°; C7-C8-C9-F10 -2°	0.007

O=C(O)c1cccc([C@H](O)c2nc3cc4ccccc4cc3[nH]2)c1:

conformer	shape	relative energy (eV)
1	O1-C2-O3-H25 0°; O1-C2-C4-C5 177°; C7-C8-C9-O10 33°; C8-C9-O10-H30 -137°; C8-C9-C11-N12 137°; hydrogen bond O10-H···N12 2.06 Å	0.000
2	O1-C2-O3-H25 -1°; O1-C2-C4-C5 -1°; C7-C8-C9-O10 34°; C8-C9-O10-H30 -137°; C8-C9-C11-N12 137°; hydrogen bond O10-H···N12 2.06 Å	0.012
3	O1-C2-O3-H25 0°; O1-C2-C4-C5 0°; C7-C8-C9-O10 -144°; C8-C9-O10-H30 -139°; C8-C9-C11-N12 141°; hydrogen bond O10-H···N12 2.07 Å	0.031
4	O1-C2-O3-H25 0°; O1-C2-C4-C5 1°; C7-C8-C9-O10 -141°; C8-C9-O10-H30 -139°; C8-C9-C11-N12 140°; hydrogen bond O10-H···N12 2.07 Å	0.031
5	O1-C2-O3-H25 0°; O1-C2-C4-C5 -177°; C7-C8-C9-O10 178°; C8-C9-O10-H30 168°; C8-C9-C11-N12 -95°	0.079

O=C(O)c1cccc([C@H](O)c2nccc([N+](=O)[O-])n2)c1Br:

conformer	shape	relative energy (eV)
1	O1-C2-O3-H22 -1°; O1-C2-C4-C5 142°; C7-C8-C9-O10 39°; C8-C9-O10-H27 -121°; C8-C9-C11-N12 -61°; hydrogen bond O10-H···N19 1.99 Å	0.000
2	O1-C2-O3-H22 1°; O1-C2-C4-C5 -145°; C7-C8-C9-O10 33°; C8-C9-O10-H27 -148°; C8-C9-C11-N12 144°; hydrogen bond O10-H···N12 2.05 Å	0.004
3	O1-C2-O3-H22 1°; O1-C2-C4-C5 -143°; C7-C8-C9-O10 -109°; C8-C9-O10-H27 -131°; C8-C9-C11-N12 -47°; hydrogen bond O10-H···N19 2.03 Å	0.010
4	O1-C2-O3-H22 1°; O1-C2-C4-C5 -147°; C7-C8-C9-O10 -110°; C8-C9-O10-H27 -133°; C8-C9-C11-N12 137°; hydrogen bond O10-H···N12 2.04 Å	0.010
5	O1-C2-O3-H22 -1°; O1-C2-C4-C5 146°; C7-C8-C9-O10 -112°; C8-C9-O10-H27 -132°; C8-C9-C11-N12 -46°; hydrogen bond O10-H···N19 2.03 Å	0.013